Distorted molecules, calculated positions (Å) and forces (kcal/mol/Å, ±0.2). Atoms in the order of the SMILES, hydrogens last

C/N=C/c1ccc(Cl)cc1

Energy above the relaxed shape: 21.2 kcal/mol

C1: at (3.544, -0.434, 0.349); force (-27.3, 25.5, -99.2)
N2: at (2.099, -0.718, 0.182); force (-20.8, 52.5, -2.4)
C3: at (1.317, 0.328, 0.069); force (18.8, -39.7, 13.7)
C4: at (-0.162, 0.200, 0.012); force (75.9, -44.3, -10.8)
C5: at (-0.871, 1.323, -0.071); force (-53.4, 63.7, 1.8)
C6: at (-2.246, 1.285, -0.159); force (-71.7, 25.0, -10.3)
C7: at (-2.906, 0.036, -0.199); force (22.7, -7.9, -6.4)
Cl8: at (-4.607, -0.079, -0.318); force (-13.5, 6.4, 0.1)
C9: at (-2.192, -1.164, -0.219); force (85.4, 63.3, 15.2)
C10: at (-0.730, -1.038, -0.103); force (-89.6, -30.9, -0.7)
H11: at (3.796, -0.892, 1.238); force (25.9, -13.6, 40.6)
H12: at (4.059, -0.916, -0.566); force (-12.2, 11.4, 39.0)
H13: at (3.726, 0.677, 0.236); force (3.3, -25.2, 16.0)
H14: at (1.650, 1.381, 0.074); force (8.6, -9.5, 0.1)
H15: at (-0.429, 2.301, -0.032); force (10.0, 3.4, -0.5)
H16: at (-2.968, 2.223, -0.262); force (46.6, -45.4, 8.6)
H17: at (-2.637, -2.099, -0.240); force (-19.6, -33.7, -3.5)
H18: at (-0.176, -1.953, -0.057); force (11.0, -1.0, -1.1)

OC[C@@H]1C[C@@H]1/C=C\[SiH3]

Energy above the relaxed shape: 3.7 kcal/mol

O1: at (0.364, -1.007, 2.452); force (-0.2, -0.3, 0.4)
C2: at (-0.185, -1.838, 1.445); force (-0.1, -0.5, -0.2)
C3: at (-1.143, -1.098, 0.558); force (-0.2, -0.1, 0.8)
C4: at (-1.262, -1.445, -0.889); force (-0.6, -0.2, -0.6)
C5: at (-0.603, -0.144, -0.495); force (0.6, -0.2, -0.4)
C6: at (0.851, 0.021, -0.670); force (-1.0, 0.0, 0.3)
C7: at (1.483, 1.203, -0.762); force (-0.1, 0.6, -0.4)
Si8: at (0.650, 2.863, -0.678); force (-27.9, 3.6, -30.1)
H9: at (0.761, -0.250, 2.014); force (0.3, 0.3, -0.2)
H10: at (-0.702, -2.641, 1.970); force (0.1, 0.4, -0.2)
H11: at (0.606, -2.299, 0.845); force (-0.2, 0.1, 0.2)
H12: at (-2.041, -0.754, 1.054); force (0.3, -0.1, -0.2)
H13: at (-2.234, -1.398, -1.357); force (0.6, 0.0, 0.2)
H14: at (-0.609, -2.219, -1.269); force (-0.1, 0.1, 0.1)
H15: at (-1.194, 0.749, -0.645); force (-0.2, 0.5, -0.1)
H16: at (1.433, -0.895, -0.724); force (0.2, -0.1, 0.0)
H17: at (2.560, 1.174, -0.888); force (-0.4, 0.5, -0.2)
H18: at (-0.047, 3.042, 0.613); force (-0.6, 0.1, -1.2)
H19: at (1.667, 3.921, -0.821); force (-0.8, 0.0, -0.7)
H20: at (-0.453, 3.031, -1.862); force (30.1, -4.5, 32.5)